Heats of reaction (calculated, gas phase, 298.15 K, ±0.7 kcal/mol)

reaction: type | reaction enthalpy (kcal/mol) | Gibbs energy of reaction (kcal/mol) | log10 K
- O=[N+]([O-])c1cc(CF)n[nH]1 + O[N+](=O)[O-] = O=[N+]([O-])c1[nH]nc(CF)c1[N+](=O)[O-] + O: nitration of the aromatic ring with nitric acid | -17.0 | -15.6 | 11.4
- O=[N+]([O-])c1cc(CF)n[nH]1 + 3 [H][H] = Nc1cc(CF)n[nH]1 + 2 O: reduction of the nitro group with hydrogen | -112.8 | -110.0 | 80.6